Proton affinities of CSc1cccc(C(=O)OCBr)c1 (calculated, gas phase, 298.15 K, from a machine-learned potential, ±0.6 kcal/mol)

ion formed,atom,proton affinity (kcal/mol)
CSc1cccc(C(=[OH+])OCBr)c1,O,198.7
C[SH+]c1cccc(C(=O)OCBr)c1,S,197.9